**Proton affinities of COC(=O)COCOc1cnsc1C(N)(C(F)(F)F)S(N)(=O)=O, calculated (gas phase, 298.15 K, ±3 kJ/mol)**

ion formed,atom,proton affinity (kJ/mol)
COC(=O)COCOc1cnsc1C([NH3+])(C(F)(F)F)S(N)(=O)=O,N,929.5
COC(=O)COCOc1c[nH+]sc1C(N)(C(F)(F)F)S(N)(=O)=O,N,894.1
COC(=[OH+])COCOc1cnsc1C(N)(C(F)(F)F)S(N)(=O)=O,O,877.0
COC(=O)C[OH+]COc1cnsc1C(N)(C(F)(F)F)S(N)(=O)=O,O,850.2